**Geometry, computed (isolated molecules, Å, at the energy minimum)**

34
C13H18N2O
C -3.113 1.729 -1.130
H -3.718 2.290 -0.418
H 1.930 -1.240 -0.130
C 1.028 1.299 -0.060
H -3.592 0.081 3.925
N -1.738 1.670 -0.688
H 0.789 2.305 -0.407
H -1.072 1.537 -1.436
H 1.946 1.308 0.524
H -3.565 0.739 -1.258
C -0.660 -0.369 2.726
H -0.315 -0.900 3.604
C 3.784 -1.770 -1.999
H -3.767 -1.363 2.935
C 1.172 0.387 -1.261
H 4.084 -2.561 -1.315
H 4.193 -0.266 -0.347
C -2.016 -0.199 2.494
C -1.428 0.970 0.464
H 1.734 -2.730 -2.145
C -3.043 -0.732 3.450
C -2.397 0.479 1.337
H 4.436 -1.783 -2.869
H -2.573 -1.324 4.233
O 0.543 0.589 -2.284
C 2.259 -1.784 -2.243
H -3.448 0.611 1.118
H 1.991 -1.319 -3.191
C 3.619 -0.427 -1.256
H -3.146 2.251 -2.082
H 3.757 0.420 -1.928
C 2.107 -0.770 -1.099
N 0.292 0.104 1.911
C -0.074 0.767 0.822

Structure: CNc1cc(C)cnc1CC(=O)C1CCC1